**Computed effects of one substituent (gas phase, 298.15 K, machine-learned potential, ±2 kJ/mol)**

Bond dissociation enthalpy:

substituent: molecule | product | bond dissociation enthalpy (kJ/mol)
carboxy: NCCCCCCC(=O)O | NCCC[CH]CCC(=O)O + [H] | 403
acetamido: CC(=O)NCCCCCCN | CC(=O)NCC[CH]CCCN + [H] | 405
methylthio: CSCCCCCCN | CSCC[CH]CCCN + [H] | 409
phenyl: NCCCCCCc1ccccc1 | NCCC[CH]CCc1ccccc1 + [H] | 410
hydroxymethyl: NCCCCCCCO | NCCC[CH]CCCO + [H] | 410
benzyl: NCCCCCCCc1ccccc1 | NCCC[CH]CCCc1ccccc1 + [H] | 411
methoxy: COCCCCCCN | COCC[CH]CCCN + [H] | 411
ethynyl: C#CCCCCCCN | C#CCC[CH]CCCN + [H] | 412
carbamoyl: NCCCCCCC(N)=O | NCCC[CH]CCC(N)=O + [H] | 412
bromo: NCCCCCCBr | NCCC[CH]CCBr + [H] | 412
cyclopropyl: NCCCCCCC1CC1 | NCCC[CH]CCC1CC1 + [H] | 412
acetoxy: CC(=O)OCCCCCCN | CC(=O)OCC[CH]CCCN + [H] | 413
vinyl: C=CCCCCCCN | C=CCC[CH]CCCN + [H] | 413
amino: NCCCCCCN | NCC[CH]CCCN + [H] | 414
methyl: CCCCCCCN | CCC[CH]CCCN + [H] | 414
formyl: NCCCCCCC=O | NCCC[CH]CCC=O + [H] | 414
dimethylamino: CN(C)CCCCCCN | CN(C)CC[CH]CCCN + [H] | 414
mercapto: NCCCCCCS | NCCC[CH]CCS + [H] | 415
trifluoromethyl: NCCCCCCC(F)(F)F | NCCC[CH]CCC(F)(F)F + [H] | 415
cyano: N#CCCCCCCN | N#CCC[CH]CCCN + [H] | 415

Hydrolysis of the nitrate with O:

substituent: molecule | product | reaction enthalpy (kJ/mol)
acetoxy: CC(=O)OC(C)O[N+](=O)[O-] | CC(=O)OC(C)O + O[N+](=O)[O-] | -3
phenoxy: CC(Oc1ccccc1)O[N+](=O)[O-] | CC(O)Oc1ccccc1 + O[N+](=O)[O-] | 3
acetamido: CC(=O)NC(C)O[N+](=O)[O-] | CC(=O)NC(C)O + O[N+](=O)[O-] | 3
fluoro: CC(F)O[N+](=O)[O-] | CC(O)F + O[N+](=O)[O-] | 4
difluoromethyl: CC(O[N+](=O)[O-])C(F)F | CC(O)C(F)F + O[N+](=O)[O-] | 7
formyl: CC(C=O)O[N+](=O)[O-] | CC(O)C=O + O[N+](=O)[O-] | 7
carboxymethyl: CC(CC(=O)O)O[N+](=O)[O-] | CC(O)CC(=O)O + O[N+](=O)[O-] | 11
methoxymethyl: COCC(C)O[N+](=O)[O-] | COCC(C)O + O[N+](=O)[O-] | 13
mercapto: CC(S)O[N+](=O)[O-] | CC(O)S + O[N+](=O)[O-] | 16
ethynyl: C#CC(C)O[N+](=O)[O-] | C#CC(C)O + O[N+](=O)[O-] | 17
hydroxymethyl: CC(CO)O[N+](=O)[O-] | CC(O)CO + O[N+](=O)[O-] | 19
hydroxy: CC(O)O[N+](=O)[O-] | CC(O)O + O[N+](=O)[O-] | 20
4-cyanophenyl: CC(O[N+](=O)[O-])c1ccc(C#N)cc1 | CC(O)c1ccc(C#N)cc1 + O[N+](=O)[O-] | 20
2-hydroxyethyl: CC(CCO)O[N+](=O)[O-] | CC(O)CCO + O[N+](=O)[O-] | 21
4-pyridyl: CC(O[N+](=O)[O-])c1ccncc1 | CC(O)c1ccncc1 + O[N+](=O)[O-] | 21
2-thienyl: CC(O[N+](=O)[O-])c1cccs1 | CC(O)c1cccs1 + O[N+](=O)[O-] | 24
4-methoxyphenyl: COc1ccc(C(C)O[N+](=O)[O-])cc1 | COc1ccc(C(C)O)cc1 + O[N+](=O)[O-] | 25
4-aminophenyl: CC(O[N+](=O)[O-])c1ccc(N)cc1 | CC(O)c1ccc(N)cc1 + O[N+](=O)[O-] | 26
isopropyl: CC(C)C(C)O[N+](=O)[O-] | CC(C)C(C)O + O[N+](=O)[O-] | 27
amino: CC(N)O[N+](=O)[O-] | CC(N)O + O[N+](=O)[O-] | 31

Proton affinity:

substituent: molecule | product | proton affinity (kJ/mol)
cyano: N#Cc1cnc(S)cn1 | N#Cc1cnc(S)c[nH+]1 | 828
nitro: O=[N+]([O-])c1cnc(S)cn1 | O=[N+]([O-])c1cnc(S)c[nH+]1 | 830
fluoro: Fc1cnc(S)cn1 | Fc1cnc(S)c[nH+]1 | 835
trifluoromethyl: FC(F)(F)c1cnc(S)cn1 | FC(F)(F)c1cnc(S)c[nH+]1 | 842
methylsulfonyl: CS(=O)(=O)c1cnc(S)cn1 | CS(=O)(=O)c1cnc(S)c[nH+]1 | 860
bromo: Sc1cnc(Br)cn1 | Sc1c[nH+]c(Br)cn1 | 861
formyl: O=Cc1cnc(S)cn1 | O=Cc1cnc(S)c[nH+]1 | 869
H: Sc1cnccn1 | Sc1c[nH+]ccn1 | 881
methoxy: COc1cnc(S)cn1 | COc1cnc(S)c[nH+]1 | 884
ethynyl: C#Cc1cnc(S)cn1 | C#Cc1cnc(S)c[nH+]1 | 885
acetyl: CC(=O)c1cnc(S)cn1 | CC(=O)c1cnc(S)c[nH+]1 | 888
methylthio: CSc1cnc(S)cn1 | CSc1cnc(S)c[nH+]1 | 891
methoxycarbonyl: COC(=O)c1cnc(S)cn1 | COC(=O)c1cnc(S)c[nH+]1 | 899
cyclopropyl: Sc1cnc(C2CC2)cn1 | Sc1c[nH+]c(C2CC2)cn1 | 901
isopropyl: CC(C)c1cnc(S)cn1 | CC(C)c1cnc(S)c[nH+]1 | 908
phenyl: Sc1cnc(-c2ccccc2)cn1 | Sc1c[nH+]c(-c2ccccc2)cn1 | 910
tert-butyl: CC(C)(C)c1cnc(S)cn1 | CC(C)(C)c1cnc(S)c[nH+]1 | 913
acetamido: CC(=O)Nc1cnc(S)cn1 | CC(=O)Nc1cnc(S)c[nH+]1 | 918
dimethylamino: CN(C)c1cnc(S)cn1 | CN(C)c1cnc(S)c[nH+]1 | 927
aminomethyl: NCc1cnc(S)cn1 | NCc1cnc(S)c[nH+]1 | 933